# Calculated acidities (isolated molecules, 298.15 K, from a machine-learned potential, ±2 kJ/mol)

## CC(=O)OC(C)CC1CCC1

{"ion_formed": "[CH2-]C(=O)OC(C)CC1CCC1", "atom": "C", "deprotonation_enthalpy_kj_per_mol": 1552.2}

## CCCS(=O)(=O)NCOC(C)=O

{"ion_formed": "CCCS(=O)(=O)[N-]COC(C)=O", "atom": "N", "deprotonation_enthalpy_kj_per_mol": 1419.9}
{"ion_formed": "[CH2-]C(=O)OCNS(=O)(=O)CCC", "atom": "C", "deprotonation_enthalpy_kj_per_mol": 1478.3}
{"ion_formed": "CC[CH-]S(=O)(=O)NCOC(C)=O", "atom": "C", "deprotonation_enthalpy_kj_per_mol": 1531.9}

## N#Cc1cc(N)no1

{"ion_formed": "N#Cc1cc([NH-])no1", "atom": "N", "deprotonation_enthalpy_kj_per_mol": 1460.5}

## N#CCc1ccc(F)cc1

{"ion_formed": "N#C[CH-]c1ccc(F)cc1", "atom": "C", "deprotonation_enthalpy_kj_per_mol": 1459.4}

## CC(C)C(C[N+](=O)[O-])C(=O)NCC(N)=O

{"ion_formed": "CC(C)C([CH-][N+](=O)[O-])C(=O)NCC(N)=O", "atom": "C", "deprotonation_enthalpy_kj_per_mol": 1399.1}
{"ion_formed": "CC(C)C(C[N+](=O)[O-])C(=O)[N-]CC(N)=O", "atom": "N", "deprotonation_enthalpy_kj_per_mol": 1406.1}
{"ion_formed": "CC(C)C(C[N+](=O)[O-])C(=O)NCC([NH-])=O", "atom": "N", "deprotonation_enthalpy_kj_per_mol": 1430.4}
{"ion_formed": "CC(C)[C-](C[N+](=O)[O-])C(=O)NCC(N)=O", "atom": "C", "deprotonation_enthalpy_kj_per_mol": 1450.0}
{"ion_formed": "CC(C)C(C[N+](=O)[O-])C(=O)N[CH-]C(N)=O", "atom": "C", "deprotonation_enthalpy_kj_per_mol": 1492.9}

## CC(=O)CC=NOC(=O)CC#N

{"ion_formed": "CC(=O)[CH-]C=NOC(=O)CC#N", "atom": "C", "deprotonation_enthalpy_kj_per_mol": 1369.7}
{"ion_formed": "CC(=O)CC=NOC(=O)[CH-]C#N", "atom": "C", "deprotonation_enthalpy_kj_per_mol": 1395.6}
{"ion_formed": "[CH2-]C(=O)CC=NOC(=O)CC#N", "atom": "C", "deprotonation_enthalpy_kj_per_mol": 1453.7}

## CSCOCC(N)=O

{"ion_formed": "CSCOCC([NH-])=O", "atom": "N", "deprotonation_enthalpy_kj_per_mol": 1489.5}

## N#CCCC=O

{"ion_formed": "N#CC[CH-]C=O", "atom": "C", "deprotonation_enthalpy_kj_per_mol": 1468.2}
{"ion_formed": "N#C[CH-]CC=O", "atom": "C", "deprotonation_enthalpy_kj_per_mol": 1518.3}

## CC(=O)Nc1nc2ccc(O)cc2[nH]1

{"ion_formed": "CC(=O)Nc1nc2ccc(O)cc2[n-]1", "atom": "N", "deprotonation_enthalpy_kj_per_mol": 1401.9}
{"ion_formed": "CC(=O)[N-]c1nc2ccc(O)cc2[nH]1", "atom": "N", "deprotonation_enthalpy_kj_per_mol": 1408.7}
{"ion_formed": "CC(=O)Nc1nc2ccc([O-])cc2[nH]1", "atom": "O", "deprotonation_enthalpy_kj_per_mol": 1457.9}
{"ion_formed": "[CH2-]C(=O)Nc1nc2ccc(O)cc2[nH]1", "atom": "C", "deprotonation_enthalpy_kj_per_mol": 1480.4}

## COC(=O)COC(=O)c1cccc(OC(C)=O)c1

{"ion_formed": "[CH2-]C(=O)Oc1cccc(C(=O)OCC(=O)OC)c1", "atom": "C", "deprotonation_enthalpy_kj_per_mol": 1495.7}
{"ion_formed": "COC(=O)[CH-]OC(=O)c1cccc(OC(C)=O)c1", "atom": "C", "deprotonation_enthalpy_kj_per_mol": 1509.6}